Geometry, calculated (isolated molecules, Å, at the energy minimum):

FC(F)(F)OCSc1nsc(OC(F)(F)F)n1, C5H2F6N2O2S2:

Rotational constants (GHz): 1.026, 0.147, 0.139

19
FC(F)(F)OCSc1nsc(OC(F)(F)F)n1 C5H2F6N2O2S2
F 3.0814 -2.6498 -2.2253
C 2.0273 -2.0123 -2.6925
F 0.9789 -2.8381 -2.6538
F 2.2406 -1.7267 -3.9837
O 1.8425 -0.9067 -1.9534
C 0.7395 -0.0949 -2.3749
S 0.5267 1.2426 -1.2194
C -0.3395 0.3937 0.0412
N -0.7105 -0.8565 -0.0513
S -1.5078 -1.2456 1.3474
C -1.2765 0.3396 1.9624
O -1.7586 0.6520 3.1818
C -1.5424 1.9240 3.6675
F -2.1130 1.9568 4.8530
F -2.0929 2.8419 2.8974
F -0.2563 2.1832 3.7987
N -0.6322 1.1271 1.1642
H -0.1680 -0.6914 -2.4215
H 0.9608 0.3612 -3.3377

O=[N+]([O-])C/C=N\CCl, C3H5ClN2O2:

Rotational constants (GHz): 3.704, 0.811, 0.761

13
O=[N+]([O-])C/C=N\CCl C3H5ClN2O2
O 0.1311 -0.3408 2.9316
N 0.7731 -0.6579 1.9431
O 1.5869 -1.5637 1.8797
C 0.5214 0.1332 0.7021
C -0.9197 -0.0461 0.2972
N -1.3964 0.0078 -0.8766
C -0.5192 0.2284 -1.9998
Cl 0.3694 1.7865 -1.9153
H 0.7159 1.1722 0.9592
H 1.2289 -0.2081 -0.0449
H -1.6103 -0.2321 1.1146
H 0.2273 -0.5602 -2.0854
H -1.1085 0.2806 -2.9057

c1nnc2c(n1)[C@H]1CCCCCC[C@H]1C[C@H](C[C@H]1CCNC1)C2, C19H30N4:

Rotational constants (GHz): 0.461, 0.159, 0.132

53
c1nnc2c(n1)[C@H]1CCCCCC[C@H]1C[C@H](C[C@H]1CCNC1)C2 C19H30N4
C -3.0696 2.2299 0.8925
N -2.1673 3.1952 0.9127
N -0.9723 2.9323 0.3733
C -0.7457 1.7396 -0.1647
C -1.7506 0.7465 -0.1822
N -2.9284 1.0054 0.3664
C -1.5786 -0.6072 -0.8159
C -1.4733 -0.5012 -2.3564
C -2.5581 -1.2932 -3.0948
C -2.8093 -2.7194 -2.6127
C -1.6501 -3.7072 -2.7101
C -0.3856 -3.4046 -1.8954
C -0.6179 -2.9516 -0.4421
C -0.4706 -1.4472 -0.1399
C 0.9695 -1.0048 -0.4193
C 1.3944 0.3942 0.0349
C 1.3461 0.5525 1.5557
C 1.8847 1.8807 2.0661
C 1.9056 1.9817 3.5987
C 3.1344 2.8680 3.9206
N 3.7842 3.2086 2.6427
C 3.3446 2.1738 1.7083
C 0.6326 1.5085 -0.7008
H -4.0221 2.4642 1.3464
H -2.5189 -1.1051 -0.5780
H -1.5631 0.5447 -2.6589
H -0.4883 -0.8187 -2.6907
H -2.3105 -1.3090 -4.1594
H -3.4998 -0.7457 -3.0054
H -3.1755 -2.6973 -1.5846
H -3.6371 -3.1229 -3.2001
H -2.0323 -4.6798 -2.3894
H -1.3647 -3.8259 -3.7589
H 0.2076 -4.3202 -1.8814
H 0.2311 -2.6786 -2.4221
H -1.6043 -3.2847 -0.1086
H 0.1017 -3.4627 0.2008
H -0.6412 -1.3526 0.9377
H 1.1830 -1.0887 -1.4874
H 1.6270 -1.7284 0.0723
H 2.4405 0.4976 -0.2694
H 0.3203 0.4246 1.9146
H 1.9294 -0.2589 2.0047
H 1.2734 2.6968 1.6716
H 2.0291 0.9882 4.0340
H 0.9777 2.3970 3.9890
H 2.8700 3.7786 4.4540
H 3.8437 2.3198 4.5407
H 3.4135 4.0940 2.3212
H 3.9511 1.2748 1.8654
H 3.4940 2.5032 0.6808
H 0.5809 1.2606 -1.7638
H 1.1650 2.4545 -0.6126

C=CC=C=CCC(=O)O, C7H8O2:

Rotational constants (GHz): 4.495, 0.556, 0.548

17
C=CC=C=CCC(=O)O C7H8O2
C 2.7407 2.0771 -1.8348
C 1.7473 1.6053 -1.0742
C 1.8267 0.3371 -0.3576
C 0.8598 -0.1272 0.4033
C -0.1121 -0.5738 1.1532
C -1.2082 -1.4586 0.6361
C -2.5733 -0.9666 1.0399
O -2.8045 -0.1002 1.8396
O -3.5454 -1.6486 0.3998
H 2.6523 3.0212 -2.3502
H 3.6641 1.5260 -1.9530
H 0.8299 2.1695 -0.9626
H 2.7389 -0.2408 -0.4614
H -0.1505 -0.3008 2.2011
H -1.1130 -2.4709 1.0383
H -1.1702 -1.5494 -0.4476
H -4.3826 -1.2992 0.7300

C#C[C@H](CN)C[Si](C)(C)C, C8H17NSi:

Rotational constants (GHz): 1.742, 0.627, 0.551

27
C#C[C@H](CN)C[Si](C)(C)C C8H17NSi
C -2.5258 -0.9478 1.1297
C -1.3440 -0.7129 1.1959
C 0.0827 -0.4116 1.3350
C 0.4016 -0.0881 2.8062
N 0.0685 -1.1147 3.7774
C 0.5280 0.7290 0.4076
Si 0.2960 0.4563 -1.4449
C -1.4373 0.8926 -1.9831
C 1.5080 1.5656 -2.3373
C 0.6570 -1.3326 -1.8497
H -3.5645 -1.1533 1.0512
H 0.6354 -1.3188 1.0687
H -0.1267 0.8276 3.0769
H 1.4693 0.1244 2.8782
H 0.5751 -1.9673 3.5773
H -0.9164 -1.3406 3.7140
H 1.5939 0.9062 0.5865
H 0.0134 1.6494 0.7011
H -1.5380 0.7980 -3.0657
H -2.1720 0.2407 -1.5126
H -1.6816 1.9219 -1.7155
H 2.5385 1.3227 -2.0738
H 1.4070 1.4633 -3.4189
H 1.3393 2.6142 -2.0872
H 1.6583 -1.6226 -1.5262
H -0.0605 -1.9965 -1.3652
H 0.5948 -1.5049 -2.9253